**Computed reaction energies (gas phase, 298.15 K, ±0.8 kcal/mol)**

{"reaction": "C=CCNC(=O)CC(C)C + water (O) = CC(C)CC(=O)NCC(C)O", "type": "addition of water to the C=C bond", "delta_h_kcal_per_mol": -15.7}
{"reaction": "C=CCNC(=O)CC(C)C + hydrogen ([H][H]) = CCCNC(=O)CC(C)C", "type": "hydrogenation of the C=C bond", "delta_h_kcal_per_mol": -31.1}
{"reaction": "CSCN(C)C(=O)Cc1ccc(C#N)cc1 + water (O) = CSCN(C)C(=O)Cc1ccc(C(N)=O)cc1", "type": "addition of water to the C≡N bond", "delta_h_kcal_per_mol": -17.5}
{"reaction": "CSCN(C)C(=O)Cc1ccc(C#N)cc1 + chlorine (ClCl) = CSCN(C)C(=O)Cc1ccc(C#N)c(Cl)c1 + hydrogen chloride (Cl)", "type": "chlorination of the aromatic ring", "delta_h_kcal_per_mol": -26.6}
{"reaction": "CSC1CCC(=O)C(SC)C1 + methanol (CO) = COC1(O)CCC(SC)CC1SC", "type": "addition of methanol to the carbonyl group", "delta_h_kcal_per_mol": -11.8}
{"reaction": "CSC1CCC(=O)C(SC)C1 + hydrogen peroxide (OO) = CSC1CC(S(C)=O)CCC1=O + water (O)", "type": "oxidation of the sulfur atom with hydrogen peroxide", "delta_h_kcal_per_mol": -49.4}
{"reaction": "CC#CCC(C(=O)O)c1cccs1 + chlorine (ClCl) = CC#CCC(C(=O)O)c1ccc(Cl)s1 + hydrogen chloride (Cl)", "type": "chlorination of the aromatic ring", "delta_h_kcal_per_mol": -25.3}
{"reaction": "CC#CCC(C(=O)O)c1cccs1 + methane (C) = CC#CCC + 2-carboxymethylthiophene (O=C(O)Cc1cccs1)", "type": "exchange of groups with methane", "delta_h_kcal_per_mol": 4.4}
{"reaction": "C=CC(OCC=CS(C)=O)c1ccc(N)cc1 + bromine (BrBr) = C=CC(OCC(Br)C(Br)S(C)=O)c1ccc(N)cc1", "type": "addition of bromine to the C=C bond", "delta_h_kcal_per_mol": -25.4}
{"reaction": "C=CC(OCC=CS(C)=O)c1ccc(N)cc1 + nitric acid (O[N+](=O)[O-]) = C=CC(OCC=CS(C)=O)c1ccc(N)cc1[N+](=O)[O-] + water (O)", "type": "nitration of the aromatic ring with nitric acid", "delta_h_kcal_per_mol": -26.7}
{"reaction": "CC(=O)Nc1cc(C(C)C)[nH]n1 + methane (C) = ethane (CC) + CCc1cc(NC(C)=O)n[nH]1", "type": "exchange of groups with methane", "delta_h_kcal_per_mol": 4.2}
{"reaction": "CC(=O)Nc1cc(C(C)C)[nH]n1 + chlorine (ClCl) = CC(=O)Nc1cc(C(C)(C)Cl)[nH]n1 + hydrogen chloride (Cl)", "type": "chlorination of a saturated carbon", "delta_h_kcal_per_mol": -32.2}
{"reaction": "CC1CN(C(N)=O)CCO1 + chlorine (ClCl) = CC1CN(C(N)=O)CC(Cl)O1 + hydrogen chloride (Cl)", "type": "chlorination of a saturated carbon", "delta_h_kcal_per_mol": -34.0}
{"reaction": "CC1CN(C(N)=O)CCO1 + water (O) = CC1CN(C(=O)O)CCO1 + ammonia (N)", "type": "hydrolysis of the C(=O)-N bond", "delta_h_kcal_per_mol": -2.0}
{"reaction": "C=CCCN(C)C=C + 1,3-butadiene (C=CC=C) = C=CCCN(C)C1CC=CCC1", "type": "Diels-Alder reaction with 1,3-butadiene", "delta_h_kcal_per_mol": -32.4}
{"reaction": "C=CCCN(C)C=C + methane (C) = propene (C=CC) + C=CN(C)CC", "type": "exchange of groups with methane", "delta_h_kcal_per_mol": 2.4}
{"reaction": "CC(=O)OC1CN(N(C)C)CCO1 + chlorine (ClCl) = CN(C)N1CCOC(OC(=O)CCl)C1 + hydrogen chloride (Cl)", "type": "chlorination of a saturated carbon", "delta_h_kcal_per_mol": -23.4}
{"reaction": "CC(=O)OC1CN(N(C)C)CCO1 + water (O) = acetic acid (CC(=O)O) + CN(C)N1CCOC(O)C1", "type": "hydrolysis of the C(=O)-O bond", "delta_h_kcal_per_mol": -0.5}
{"reaction": "Oc1ccc2ccc(C3CC3)nc2c1 + hydrogen ([H][H]) = CC(C)c1ccc2ccc(O)cc2n1", "type": "opening of the three-membered ring with hydrogen", "delta_h_kcal_per_mol": -35.3}
{"reaction": "Oc1ccc2ccc(C3CC3)nc2c1 + hydrogen ([H][H]) = CCCc1ccc2ccc(O)cc2n1", "type": "opening of the three-membered ring with hydrogen", "delta_h_kcal_per_mol": -34.0}
{"reaction": "CC1CCN(c2ccccc2)C1 + chlorine (ClCl) = CC1CCN(c2ccccc2Cl)C1 + hydrogen chloride (Cl)", "type": "chlorination of the aromatic ring", "delta_h_kcal_per_mol": -25.8}
{"reaction": "CC1CCN(c2ccccc2)C1 + chlorine (ClCl) = CC1(Cl)CCN(c2ccccc2)C1 + hydrogen chloride (Cl)", "type": "chlorination of a saturated carbon", "delta_h_kcal_per_mol": -32.6}
{"reaction": "CS(=O)(=O)C1CCN(S(C)(=O)=O)CC1 + chlorine (ClCl) = CS(=O)(=O)N1CCC(S(=O)(=O)CCl)CC1 + hydrogen chloride (Cl)", "type": "chlorination of a saturated carbon", "delta_h_kcal_per_mol": -22.9}
{"reaction": "CS(=O)(=O)C1CCN(S(C)(=O)=O)CC1 + chlorine (ClCl) = CS(=O)(=O)N1CCC(Cl)(S(C)(=O)=O)CC1 + hydrogen chloride (Cl)", "type": "chlorination of a saturated carbon", "delta_h_kcal_per_mol": -28.4}